Conformers of CS(=O)(=O)Cc1cnncc1F, computed (gas phase, atoms numbered as in the SMILES, hydrogens last, ±0.4 kJ/mol)

conformer,shape,energy above the lowest (kJ/mol)
1,C1-S2-C5-C6 -61°; S2-C5-C6-C7 -78°,0.0
2,C1-S2-C5-C6 -63°; S2-C5-C6-C7 95°,3.9
3,C1-S2-C5-C6 176°; S2-C5-C6-C7 79°,4.6